Wheel of single atoms of B and N, B13N13, computed

Start (Å):
B (4.17, 1.45, 0.11); N (3.53, 2.97, 0.03); B (2.30, 3.98, -0.03); N (0.81, 4.46, -0.14); B (-0.79, 4.64, -0.05); N (-2.31, 4.02, 0.08); B (-3.32, 2.91, -0.00); N (-4.30, 1.64, -0.00); B (-4.70, 0.05, 0.08); N (-4.22, -1.51, 0.02); B (-3.41, -2.98, 0.08); N (-2.24, -4.12, -0.00); B (-0.70, -4.52, -0.04); N (0.82, -4.48, -0.08); B (2.30, -4.04, -0.05); N (3.53, -2.93, -0.06); B (4.21, -1.44, -0.03); N (-3.02, 0.14, -0.02); B (-1.59, -0.06, 0.08); N (0.01, 0.07, -0.07); B (1.61, -0.05, 0.02); N (3.11, -0.03, -0.10); B (-0.16, -3.14, 0.09); N (-0.02, -1.57, 0.04); B (0.11, 1.49, 0.06); N (-0.03, 3.07, 0.03)

Relaxed: B13N13
Energy released: 4820 kJ/mol, ±2%

Relaxed positions (Å):
B (2.87, 0.52, -0.12); N (2.24, 1.82, -0.18); B (2.02, 2.93, -0.97); N (1.13, 3.91, -1.13); B (-1.11, 3.27, -0.39); N (-2.38, 3.28, -0.58); B (-3.23, 2.21, -0.56); N (-3.92, 1.12, -0.49); B (-3.35, -0.02, 0.12); N (-3.60, -1.42, -0.10); B (-2.71, -2.33, -0.12); N (-1.55, -3.10, -0.04); B (-0.61, -3.84, -0.84); N (0.64, -3.40, -0.22); B (1.92, -3.01, -0.55); N (3.04, -2.42, -0.77); B (3.09, -1.09, -0.32); N (-2.26, 0.19, 1.07); B (-0.90, 0.00, 1.16); N (0.29, 0.89, 1.17); B (1.03, -0.37, 1.16); N (2.39, -0.47, 0.79); B (-0.31, -2.48, 0.50); N (-0.11, -1.29, 1.19); B (0.86, 1.95, 0.42); N (0.24, 3.15, -0.12)